Reaction enthalpies from bond strengths (computed, gas phase, 298.15 K, bond dissociation enthalpies in kcal/mol, from a machine-learned potential, ±0.5 kcal/mol)

COC(=O)CB(O)O + CCl → COC + O=C(Cl)CB(O)O; broken O-C in COC(=O)CB(O)O 101.9, C-Cl in CCl 83.6; formed O-C in COC 83.5, C-Cl in O=C(Cl)CB(O)O 84.3; ΔH 185.5 - 167.8 = 17.7 kcal/mol

COC(=O)CC(=O)CC#N + BrBr → COC(=O)CC(=O)Br + N#CCBr; broken C-C in COC(=O)CC(=O)CC#N 76.7, Br-Br in BrBr 46.0; formed C-Br in COC(=O)CC(=O)Br 68.4, C-Br in N#CCBr 58.0; ΔH 122.7 - 126.4 = -3.7 kcal/mol

COC(=O)CC(=O)CCl + BrBr → O=C(CCl)CC(=O)OCBr + Br; broken C-H in COC(=O)CC(=O)CCl 100.0, Br-Br in BrBr 46.0; formed C-Br in O=C(CCl)CC(=O)OCBr 68.0, H-Br in Br 87.2; ΔH 146.0 - 155.2 = -9.2 kcal/mol